**Heats of reaction, calculated (isolated molecules, 298.15 K, from a machine-learned potential, ±0.6 kcal/mol)**

reaction: type | ΔH (kcal/mol) | ΔG (kcal/mol)
- BrC(CC1CCC1)c1ccco1 + chlorine (ClCl) ⇌ Clc1ccoc1C(Br)CC1CCC1 + hydrogen chloride (Cl): chlorination of the aromatic ring | -26.9 | -26.0
- BrC(CC1CCC1)c1ccco1 + nitric acid (O[N+](=O)[O-]) ⇌ O=[N+]([O-])c1coc(C(Br)CC2CCC2)c1 + water (O): nitration of the aromatic ring with nitric acid | -26.8 | -25.1
- BrC(CC1CCC1)c1ccco1 ⇌ C(=CC1CCC1)c1ccco1 + hydrogen bromide (Br): loss of hydrogen bromide | 14.8 | 4.3
- BrC(CC1CCC1)c1ccco1 + methane (C) ⇌ BrCCC1CCC1 + 2-methylfuran (Cc1ccco1): exchange of groups with methane | 3.5 | 1.1
- C=CC(=O)CC#CC + hydrogen chloride (Cl) ⇌ CC#CCC(=O)CCCl: addition of hydrogen chloride to the C=C bond | -14.7 | -4.3
- C=CC(=O)CC#CC + hydroxylamine (NO) ⇌ C=CC(CC#CC)=NO + water (O): oxime formation | -12.1 | -9.9
- C=CC(=O)CC#CC + hydrogen ([H][H]) ⇌ C=CC(O)CC#CC: hydrogenation of the C=O bond | -15.2 | -6.0
- C=CC(=O)CC#CC + methylamine (CN) ⇌ C=CC(CC#CC)=NC + water (O): imine formation with methylamine | -1.6 | 0.1
- C=CC(Br)CCC(=O)O + ammonia (N) ⇌ C=CC(N)CCC(=O)O + hydrogen bromide (Br): exchange of bromine for amino | 5.1 | 5.7
- C=CC(Br)CCC(=O)O + methane (C) ⇌ propene (C=CC) + O=C(O)CCCBr: exchange of groups with methane | 4.6 | 2.4
- C=CC(Br)CCC(=O)O + hydrogen bromide (Br) ⇌ O=C(O)CCC(Br)CCBr: addition of hydrogen bromide to the C=C bond | -16.3 | -5.4
- C=CC(Br)CCC(=O)O + bromine (BrBr) ⇌ O=C(O)CCC(Br)C(Br)CBr: addition of bromine to the C=C bond | -26.7 | -14.8
- COc1ccc(-n2ccc(=O)cc2)cc1 + chlorine (ClCl) ⇌ COc1ccc(-n2ccc(=O)cc2)cc1Cl + hydrogen chloride (Cl): chlorination of the aromatic ring | -26.8 | -26.2
- COc1ccc(-n2ccc(=O)cc2)cc1 + chlorine (ClCl) ⇌ COc1ccc(-n2ccc(=O)c(Cl)c2)cc1 + hydrogen chloride (Cl): chlorination of the aromatic ring | -27.3 | -26.7
- COc1ccc(-n2ccc(=O)cc2)cc1 + nitric acid (O[N+](=O)[O-]) ⇌ COc1ccc(-n2ccc(=O)cc2)c([N+](=O)[O-])c1 + water (O): nitration of the aromatic ring with nitric acid | -23.6 | -22.0
- COc1ccc(-n2ccc(=O)cc2)cc1 + chlorine (ClCl) ⇌ O=c1ccn(-c2ccc(OCCl)cc2)cc1 + hydrogen chloride (Cl): chlorination of a saturated carbon | -29.6 | -28.7
- NCC1CC(C(=O)O)CO1 + methanol (CO) ⇌ COC(=O)C1COC(CN)C1 + water (O): esterification with methanol | -3.6 | -3.5
- NCC1CC(C(=O)O)CO1 + methane (C) ⇌ CC1COC(CN)C1 + formic acid (O=CO): exchange of groups with methane | 10.1 | 6.9
- NCC1CC(C(=O)O)CO1 + methane (C) ⇌ CC1CC(C(=O)O)CO1 + methylamine (CN): exchange of groups with methane | 6.5 | 3.1
- NCC1CC(C(=O)O)CO1 + chlorine (ClCl) ⇌ NCC1(Cl)CC(C(=O)O)CO1 + hydrogen chloride (Cl): chlorination of a saturated carbon | -34.8 | -35.3
- CSCC(=O)OCC(C)C + methane (C) ⇌ isobutane (CC(C)C) + COC(=O)CSC: exchange of groups with methane | 6.0 | 4.2
- CSCC(=O)OCC(C)C + water (O) ⇌ CC(C)CO + CSCC(=O)O: hydrolysis of the C(=O)-O bond | 5.8 | 3.8
- CSCC(=O)OCC(C)C + chlorine (ClCl) ⇌ CSC(Cl)C(=O)OCC(C)C + hydrogen chloride (Cl): chlorination of a saturated carbon | -25.5 | -24.6
- CSCC(=O)OCC(C)C + hydrogen peroxide (OO) ⇌ CC(C)COC(=O)CS(C)=O + water (O): oxidation of the sulfur atom with hydrogen peroxide | -51.8 | -49.8
- OCc1cnccc1C1CC1 + nitric acid (O[N+](=O)[O-]) ⇌ O=[N+]([O-])c1cncc(CO)c1C1CC1 + water (O): nitration of the aromatic ring with nitric acid | -25.0 | -23.4
- OCc1cnccc1C1CC1 + chlorine (ClCl) ⇌ OC(Cl)c1cnccc1C1CC1 + hydrogen chloride (Cl): chlorination of a saturated carbon | -32.0 | -31.0
- OCc1cnccc1C1CC1 ⇌ O=Cc1cnccc1C1CC1 + hydrogen ([H][H]): loss of hydrogen from the alcohol | 15.4 | 6.8
- OCc1cnccc1C1CC1 + hydrogen ([H][H]) ⇌ CCCc1ccncc1CO: opening of the three-membered ring with hydrogen | -36.0 | -28.5
- C=CC(=C)C#CC + methane (C) ⇌ propene (C=CC) + C=CC#CC: exchange of groups with methane | 8.4 | 6.2
- C=CC(=C)C#CC + hydrogen bromide (Br) ⇌ C=C(C#CC)C(C)Br: addition of hydrogen bromide to the C=C bond | -15.4 | -4.8
- C=CC(=C)C#CC + chlorine (ClCl) ⇌ C=CC(=C)C#CCCl + hydrogen chloride (Cl): chlorination of a saturated carbon | -24.1 | -23.2
- C=CC(=C)C#CC + water (O) ⇌ C=CC(C#CC)CO: addition of water to the C=C bond | -2.7 | 8.2
- Cc1ncccc1C(=O)O + nitric acid (O[N+](=O)[O-]) ⇌ Cc1nc([N+](=O)[O-])ccc1C(=O)O + water (O): nitration of the aromatic ring with nitric acid | -27.8 | -26.5
- Cc1ncccc1C(=O)O + chlorine (ClCl) ⇌ O=C(O)c1cccnc1CCl + hydrogen chloride (Cl): chlorination of a saturated carbon | -25.6 | -25.0
- Cc1ncccc1C(=O)O + chlorine (ClCl) ⇌ Cc1ncc(Cl)cc1C(=O)O + hydrogen chloride (Cl): chlorination of the aromatic ring | -27.9 | -27.5
- C#CCC1CC1CC + hydrogen ([H][H]) ⇌ C#CCCCCCC: opening of the three-membered ring with hydrogen | -33.9 | -26.0
- C#CCC1CC1CC + hydrogen ([H][H]) ⇌ C#CCC(C)CCC: opening of the three-membered ring with hydrogen | -35.9 | -27.7
- C#CCC1CC1CC + hydrogen ([H][H]) ⇌ C=CCC1CC1CC: hydrogenation of the C#C bond to C=C | -40.2 | -31.3
- C#CCC1CC1CC + chlorine (ClCl) ⇌ C#CC(Cl)C1CC1CC + hydrogen chloride (Cl): chlorination of a saturated carbon | -27.6 | -26.8
- CC(=O)OCc1ccc(C(F)(F)F)cc1 + nitric acid (O[N+](=O)[O-]) ⇌ CC(=O)OCc1ccc(C(F)(F)F)cc1[N+](=O)[O-] + water (O): nitration of the aromatic ring with nitric acid | -26.0 | -24.2
- CC(=O)OCc1ccc(C(F)(F)F)cc1 + chlorine (ClCl) ⇌ CC(=O)OCc1ccc(C(F)(F)F)cc1Cl + hydrogen chloride (Cl): chlorination of the aromatic ring | -28.5 | -27.6
- CC(=O)OCc1ccc(C(F)(F)F)cc1 + nitric acid (O[N+](=O)[O-]) ⇌ CC(=O)OCc1ccc(C(F)(F)F)c([N+](=O)[O-])c1 + water (O): nitration of the aromatic ring with nitric acid | -22.0 | -20.1
- CC(=O)OCc1ccc(C(F)(F)F)cc1 + methane (C) ⇌ ethane (CC) + O=COCc1ccc(C(F)(F)F)cc1: exchange of groups with methane | 10.2 | 9.8
- CS(N)(=O)=O + chlorine (ClCl) ⇌ NS(=O)(=O)CCl + hydrogen chloride (Cl): chlorination of a saturated carbon | -22.5 | -22.1